## Bond dissociation enthalpies of Cc1cccc(NCC2CC2)c1, computed (isolated molecules, 298.15 K, ±0.5 kcal/mol)

bond: radicals formed, bond dissociation enthalpy (kcal/mol)
C-H: Cc1[c]ccc(NCC2CC2)c1 + [H], 113.5
C-H: Cc1cc[c]c(NCC2CC2)c1 + [H], 112.8
C-H: Cc1[c]c(NCC2CC2)ccc1 + [H], 112.4
C-H: Cc1c[c]cc(NCC2CC2)c1 + [H], 112.1
C-H: Cc1cccc(NCC2[CH]C2)c1 + [H], 109.0
C-H: Cc1cccc(NC[C]2CC2)c1 + [H], 107.2
C-C: [CH3] + [c]1cccc(NCC2CC2)c1, 102.7
C-N: Cc1c[c]ccc1 + [NH]CC1CC1, 100.6
C-C: [CH2]Nc1cccc(C)c1 + [CH]1CC1, 90.3
C-H: Cc1cccc(N[CH]C2CC2)c1 + [H], 90.2
C-H: [CH2]c1cccc(NCC2CC2)c1 + [H], 89.4
N-H: Cc1cccc([N]CC2CC2)c1 + [H], 88.9
C-N: Cc1cccc([NH])c1 + [CH2]C1CC1, 70.6